## Conformers of CS[C@H]1CCC=C[C@H]1c1ccc(C#N)cc1 (computed, isolated molecules, atoms numbered as in the SMILES, hydrogens last, machine-learned potential, ±0.1 kcal/mol)

conformer: shape | relative energy (kcal/mol)
- 1: C1-S2-C3-C4 -42°; C7-C8-C9-C10 -143° | 0.00
- 2: C1-S2-C3-C4 145°; C7-C8-C9-C10 -147° | 0.05
- 3: C1-S2-C3-C4 76°; C7-C8-C9-C10 -142° | 0.15
- 4: C1-S2-C3-C4 164°; C7-C8-C9-C10 -144° | 0.88